## Enthalpies of homolysis of O=CC1NC1F (calculated, isolated molecules, 298.15 K, from a machine-learned potential, ±1.8 kJ/mol)

| bond | radicals formed | enthalpy of homolysis (kJ/mol) |
| --- | --- | --- |
| C-C | [CH]=O + FC1[CH]N1 | 379 |
| C-F | O=CC1[CH]N1 + [F] | 501 |
| C-H | O=[C]C1NC1F + [H] | 383 |
| C-H | O=C[C]1NC1F + [H] | 420 |
| N-H | O=CC1[N]C1F + [H] | 428 |
| C-H | O=CC1N[C]1F + [H] | 451 |